# Calculated conformers (isolated molecules, atoms numbered as in the SMILES, hydrogens last, ±0.4 kJ/mol)

## CC(=O)N[C@@H](CC(F)F)N=O

{"conformer": "1", "shape": "C1-C2-N4-C5 170°; C2-N4-C5-C6 96°; N4-C5-C6-C7 -79°; C5-C6-C7-F8 176°; N4-C5-N10-O11 -5°", "energy_above_the_lowest_kj_per_mol": 0.00}
{"conformer": "2", "shape": "C1-C2-N4-C5 171°; C2-N4-C5-C6 96°; N4-C5-C6-C7 -78°; C5-C6-C7-F8 175°; N4-C5-N10-O11 -5°", "energy_above_the_lowest_kj_per_mol": 0.12}
{"conformer": "3", "shape": "C1-C2-N4-C5 180°; C2-N4-C5-C6 71°; N4-C5-C6-C7 50°; C5-C6-C7-F8 -73°; N4-C5-N10-O11 1°", "energy_above_the_lowest_kj_per_mol": 4.12}
{"conformer": "4", "shape": "C1-C2-N4-C5 178°; C2-N4-C5-C6 163°; N4-C5-C6-C7 63°; C5-C6-C7-F8 178°; N4-C5-N10-O11 153°", "energy_above_the_lowest_kj_per_mol": 4.37}
{"conformer": "5", "shape": "C1-C2-N4-C5 -175°; C2-N4-C5-C6 93°; N4-C5-C6-C7 -59°; C5-C6-C7-F8 76°; N4-C5-N10-O11 162°", "energy_above_the_lowest_kj_per_mol": 7.51}

## CC(=O)n1c(C#Cc2ncn[nH]2)nc(COCN)c1S(N)(=O)=O

{"conformer": "1", "shape": "C1-C2-N4-C5 -50°; N13-C14-C15-O16 -126°; C14-C15-O16-C17 -160°; C15-O16-C17-N18 171°; O16-C17-N18-H33 -65°", "energy_above_the_lowest_kj_per_mol": 0.00}
{"conformer": "2", "shape": "C1-C2-N4-C5 -133°; N13-C14-C15-O16 151°; C14-C15-O16-C17 -74°; C15-O16-C17-N18 172°; O16-C17-N18-H33 -63°; hydrogen bond N21-H···O16 2.13 Å", "energy_above_the_lowest_kj_per_mol": 5.64}
{"conformer": "3", "shape": "C1-C2-N4-C5 46°; N13-C14-C15-O16 123°; C14-C15-O16-C17 156°; C15-O16-C17-N18 62°; O16-C17-N18-H33 -153°; hydrogen bond N21-H···O3 2.26 Å", "energy_above_the_lowest_kj_per_mol": 5.91}
{"conformer": "4", "shape": "C1-C2-N4-C5 36°; N13-C14-C15-O16 25°; C14-C15-O16-C17 -80°; C15-O16-C17-N18 126°; O16-C17-N18-H33 61°; hydrogen bond N21-H···O3 2.11 Å", "energy_above_the_lowest_kj_per_mol": 8.49}
{"conformer": "5", "shape": "C1-C2-N4-C5 34°; N13-C14-C15-O16 83°; C14-C15-O16-C17 78°; C15-O16-C17-N18 177°; O16-C17-N18-H33 -58°; hydrogen bond N21-H···O3 2.19 Å", "energy_above_the_lowest_kj_per_mol": 9.88}

## COC/C=C/N(C)Cc1ccncc1

{"conformer": "1", "shape": "C1-O2-C3-C4 67°; O2-C3-C4-C5 -119°; C4-C5-N6-C7 -7°; C5-N6-C8-C9 87°; N6-C8-C9-C10 146°", "energy_above_the_lowest_kj_per_mol": 0.00}
{"conformer": "2", "shape": "C1-O2-C3-C4 -69°; O2-C3-C4-C5 111°; C4-C5-N6-C7 -6°; C5-N6-C8-C9 88°; N6-C8-C9-C10 -46°", "energy_above_the_lowest_kj_per_mol": 0.63}
{"conformer": "3", "shape": "C1-O2-C3-C4 -176°; O2-C3-C4-C5 -113°; C4-C5-N6-C7 -6°; C5-N6-C8-C9 85°; N6-C8-C9-C10 -49°", "energy_above_the_lowest_kj_per_mol": 1.13}
{"conformer": "4", "shape": "C1-O2-C3-C4 176°; O2-C3-C4-C5 119°; C4-C5-N6-C7 10°; C5-N6-C8-C9 153°; N6-C8-C9-C10 -36°", "energy_above_the_lowest_kj_per_mol": 1.64}
{"conformer": "5", "shape": "C1-O2-C3-C4 -66°; O2-C3-C4-C5 117°; C4-C5-N6-C7 -144°; C5-N6-C8-C9 72°; N6-C8-C9-C10 -152°", "energy_above_the_lowest_kj_per_mol": 1.85}

## N#C[C@@H]1[C@H](C(F)F)C[C@H]2CC[C@@H](/C=N\O)C[C@@]23SCC[C@@H]13

{"conformer": "1", "shape": "C3-C4-C5-F6 -180°; C11-C12-C13-N14 -157°; C13-N14-O15-H34 177°; C2 on C3 equatorial; C5 on C4 axial; C10 on C9 equatorial; C16 on C17 equatorial; S18 on C17 axial; C20 on C21 equatorial; C8 on C9 equatorial; C13 on C12 axial; S18 on C17 axial; C21 on C17 equatorial", "energy_above_the_lowest_kj_per_mol": 0.00}
{"conformer": "2", "shape": "C3-C4-C5-F6 71°; C11-C12-C13-N14 -157°; C13-N14-O15-H34 177°; C2 on C3 equatorial; C5 on C4 axial; C10 on C9 equatorial; C16 on C17 equatorial; S18 on C17 axial; C20 on C21 equatorial; C8 on C9 equatorial; C13 on C12 axial; S18 on C17 axial; C21 on C17 equatorial", "energy_above_the_lowest_kj_per_mol": 8.22}
{"conformer": "3", "shape": "C3-C4-C5-F6 178°; C11-C12-C13-N14 -156°; C13-N14-O15-H34 178°", "energy_above_the_lowest_kj_per_mol": 13.42}
{"conformer": "4", "shape": "C3-C4-C5-F6 -180°; C11-C12-C13-N14 -17°; C13-N14-O15-H34 178°; C2 on C3 equatorial; C5 on C4 axial; C10 on C9 equatorial; C16 on C17 equatorial; S18 on C17 axial; C20 on C21 equatorial; C8 on C9 equatorial; C13 on C12 axial; S18 on C17 axial; C21 on C17 equatorial", "energy_above_the_lowest_kj_per_mol": 17.28}

## CC(C)[C@@H]1CCC[C@@H](C(N)=O)O1

{"conformer": "1", "shape": "C1-C2-C4-C5 -58°; C7-C8-C9-N10 156°; C8-C9-N10-H28 179°; C2 on C4 equatorial; C9 on C8 axial", "energy_above_the_lowest_kj_per_mol": 0.00}
{"conformer": "2", "shape": "C1-C2-C4-C5 -64°; C7-C8-C9-N10 121°; C8-C9-N10-H28 180°; C2 on C4 axial; C9 on C8 equatorial", "energy_above_the_lowest_kj_per_mol": 3.45}
{"conformer": "3", "shape": "C1-C2-C4-C5 -60°; C7-C8-C9-N10 135°; C8-C9-N10-H28 174°", "energy_above_the_lowest_kj_per_mol": 13.74}
{"conformer": "4", "shape": "C1-C2-C4-C5 180°; C7-C8-C9-N10 122°; C8-C9-N10-H28 0°", "energy_above_the_lowest_kj_per_mol": 16.62}
{"conformer": "5", "shape": "C1-C2-C4-C5 -173°; C7-C8-C9-N10 -62°; C8-C9-N10-H28 -16°; C2 on C4 equatorial; C9 on C8 axial", "energy_above_the_lowest_kj_per_mol": 20.71}

## CC(C)[C@@H]1CCC[C@H](C(N)=O)O1

{"conformer": "1", "shape": "C1-C2-C4-C5 -179°; C7-C8-C9-N10 -119°; C8-C9-N10-H28 -2°; C2 on C4 equatorial; C9 on C8 equatorial", "energy_above_the_lowest_kj_per_mol": 0.00}
{"conformer": "2", "shape": "C1-C2-C4-C5 64°; C7-C8-C9-N10 -119°; C8-C9-N10-H28 -179°; C2 on C4 equatorial; C9 on C8 equatorial", "energy_above_the_lowest_kj_per_mol": 1.16}
{"conformer": "3", "shape": "C1-C2-C4-C5 -67°; C7-C8-C9-N10 -121°; C8-C9-N10-H28 -3°; C2 on C4 equatorial; C9 on C8 equatorial", "energy_above_the_lowest_kj_per_mol": 1.59}
{"conformer": "4", "shape": "C1-C2-C4-C5 -57°; C7-C8-C9-N10 -122°; C8-C9-N10-H28 -2°", "energy_above_the_lowest_kj_per_mol": 18.93}